Enthalpies of isomers, calculated (isolated molecules, 298.15 K):

C11H14FNO2S (±1.1 kJ/mol)

isomer	relative enthalpy (kJ/mol)
CN(/C=C\S(C)(=O)=O)Cc1ccc(F)cc1	26
CN(/C=C/S(C)(=O)=O)Cc1ccc(F)cc1	0

C8H12FNO (±0.9 kJ/mol)

isomer	relative enthalpy (kJ/mol)
C=C[C@H](F)C[C@H](C=C)C(N)=O	0
C=C[C@H](F)C[C@@H](C=C)C(N)=O	1

C9H17BrO2 (±2 kJ/mol)

isomer	relative enthalpy (kJ/mol)
CO[C@]1(C)CC[C@H](CBr)[C@]1(C)O	72
CC(=O)O[C@H](Br)CCC(C)(C)C	0

C6H9N3O2 (±0.9 kJ/mol)

isomer	relative enthalpy (kJ/mol)
CC(=O)N/N=C/C=C/C(N)=O	0
CC(=O)N/N=C/C=C\C(N)=O	0
CC(=O)N/N=C\C=C\C(N)=O	10
CC(=O)N/N=C\C=C/C(N)=O	20